Computed geometry of CC(=O)C[C@@H]1CC[C@@H](CCl)C1=O, C9H13ClO2 (gas phase, Å, at the energy minimum)

Rotational constants (GHz): 1.850, 0.442, 0.420

25
CC(=O)C[C@@H]1CC[C@@H](CCl)C1=O C9H13ClO2
C -1.19 -3.46 -0.68
C -0.64 -2.12 -0.29
O -0.42 -1.83 0.87
C -0.40 -1.14 -1.41
C 0.18 0.18 -0.94
C 1.58 0.16 -0.32
C 1.60 1.41 0.58
C 0.19 1.46 1.18
C -0.32 2.80 1.66
Cl -0.27 4.04 0.36
C -0.70 0.85 0.11
O -1.90 0.90 0.08
H -0.55 -3.93 -1.43
H -2.18 -3.34 -1.12
H -1.26 -4.10 0.20
H 0.24 -1.61 -2.16
H -1.37 -0.97 -1.90
H 0.18 0.89 -1.79
H 1.70 -0.74 0.28
H 2.36 0.19 -1.07
H 2.37 1.35 1.35
H 1.77 2.30 -0.02
H 0.13 0.77 2.03
H -1.36 2.72 1.95
H 0.27 3.20 2.48